Calculated positions (Å) and forces (kcal/mol/Å, ±0.2), distorted molecules. Atoms in the order of the SMILES, hydrogens last

N#CCOC(=S)C[C@@H]1CO1:

Energy above the relaxed shape: 5.0 kcal/mol

atom  x (Å)   y (Å)   z (Å)   Fx (kcal/mol/Å)  Fy (kcal/mol/Å)  Fz (kcal/mol/Å)
N1    -2.775  0.180   -3.484  17.5             -16.8            18.0
C2    -2.021  -0.393  -2.803  -23.5            30.5             -27.2
C3    -1.023  -1.074  -2.015  -7.2             -9.4             15.3
O4    -0.988  -0.436  -0.720  -17.0            6.5              -31.7
C5    -0.161  -0.940  0.153   36.4             -30.1            16.8
S6    0.828   -2.238  -0.101  -9.4             11.3             1.1
C7    -0.173  -0.158  1.419   -5.1             29.7             -4.8
C8    0.504   1.209   1.195   26.7             -26.2            1.3
C9    1.969   1.307   1.495   -31.1            52.4             -43.8
O10   0.982   1.848   2.354   -10.4            3.3              15.0
H11   -1.330  -2.112  -1.912  2.8              -3.2             4.8
H12   -0.053  -1.071  -2.489  6.7              4.5              -1.0
H13   -1.218  0.055   1.659   1.0              -5.1             7.3
H14   0.351   -0.684  2.209   -3.7             -0.8             0.5
H15   0.092   1.843   0.416   -1.6             0.5              4.0
H16   2.494   2.102   0.932   -0.1             -17.6            10.4
H17   2.503   0.479   1.826   18.0             -29.7            14.0

Bond to hydrogen, length, relaxed length, force on H away from its neighbour:
C3–H11 1.087 1.088 2.7
C3–H12 1.080 1.088 6.5
C7–H13 1.093 1.091 -0.3
C7–H14 1.084 1.085 -1.0
C8–H15 1.086 1.084 -2.0
C9–H16 1.107 1.081 -18.0
C9–H17 1.039 1.084 37.4

Nc1ccc([C@@H]2C[C@H]2/C=C\Br)cc1:

Energy above the relaxed shape: 28.5 kcal/mol

atom  x (Å)   y (Å)   z (Å)   Fx (kcal/mol/Å)  Fy (kcal/mol/Å)  Fz (kcal/mol/Å)
N1    1.573   3.125   -2.833  -0.8             -0.5             0.3
C2    1.221   2.073   -1.979  0.2              0.7              -0.6
C3    2.143   1.547   -1.077  -0.8             -1.0             0.2
C4    1.805   0.463   -0.276  0.1              -0.1             0.1
C5    0.547   -0.132  -0.348  -6.4             4.8              4.9
C6    0.217   -1.279  0.532   53.9             -11.3            -0.5
C7    -0.753  -2.341  0.107   21.7             -54.8            -20.9
C8    -1.018  -1.522  1.239   -149.3           172.9            -59.1
C9    -1.253  -1.828  2.569   19.3             -43.5            58.4
C10   -2.051  -1.346  3.520   -1.2             4.9              -8.9
Br11  -3.254  0.081   3.247   0.3              -0.3             -0.2
C12   -0.369  0.400   -1.258  0.2              -0.8             1.1
C13   -0.042  1.482   -2.061  0.2              0.0              -0.5
H14   2.302   3.716   -2.472  0.3              0.1              0.2
H15   0.790   3.674   -3.148  0.2              -0.3             0.1
H16   3.129   1.985   -1.002  0.5              0.2              0.0
H17   2.537   0.075   0.421   0.2              -0.2             0.3
H18   1.038   -1.613  1.155   10.3             -3.8             -9.5
H19   -0.552  -3.358  0.410   9.3              -6.0             -10.7
H20   -1.215  -2.233  -0.863  -7.3             3.1              6.1
H21   -1.846  -0.584  0.895   49.7             -57.4            23.1
H22   -0.607  -2.651  2.859   -1.1             -5.9             16.6
H23   -2.078  -1.731  4.526   0.9              -0.7             -1.1
H24   -1.358  -0.029  -1.346  -0.6             -0.2             0.6
H25   -0.769  1.871   -2.762  0.2              0.0              0.1

Bond to hydrogen, length, relaxed length, force on H away from its neighbour:
N1–H14 1.006 1.006 0.3
N1–H15 1.007 1.007 -0.4
C3–H16 1.082 1.082 0.5
C4–H17 1.083 1.083 0.4
C6–H18 1.083 1.083 3.5
C7–H19 1.080 1.080 4.4
C7–H20 1.080 1.080 -2.0
C8–H21 1.298 1.082 -79.3
C9–H22 1.086 1.086 8.3
C10–H23 1.077 1.077 -0.8
C12–H24 1.082 1.082 0.6
C13–H25 1.082 1.082 -0.2

CN(C)[C@@H]1CC(=O)N1:

Energy above the relaxed shape: 216.7 kcal/mol

atom  x (Å)   y (Å)   z (Å)   Fx (kcal/mol/Å)  Fy (kcal/mol/Å)  Fz (kcal/mol/Å)
C1    -1.281  -1.585  0.536   433.1            -71.6            182.3
N2    -0.445  -0.335  0.679   -51.0            -9.4             21.1
C3    0.879   -0.450  1.632   -276.8           311.2            144.5
C4    -0.416  0.490   -0.626  -241.8           -276.2           129.7
C5    0.674   0.282   -1.447  158.1            -29.7            -7.9
C6    0.918   1.754   -1.116  53.0             -6.9             -56.4
O7    1.713   2.527   -1.602  -20.9            11.7             29.9
N8    -0.158  1.652   -0.286  52.2             389.9            69.7
H9    -2.010  -1.522  0.068   -285.2           29.1             -162.5
H10   -1.159  -2.159  1.568   -27.8            27.8             -53.4
H11   -0.433  -2.381  -0.237  -58.3            32.8             39.9
H12   1.253   -1.001  1.133   237.4            -287.9           -231.3
H13   1.169   0.604   1.714   14.7             -16.2            -3.0
H14   0.404   -0.749  2.499   -5.2             -21.4            41.9
H15   -1.685  0.338   -0.823  80.0             2.6              -18.2
H16   0.394   0.151   -2.387  -16.2            -10.5            -101.6
H17   1.671   -0.403  -1.261  -69.4            30.3             3.6
H18   -0.631  2.675   0.119   23.8             -105.8           -28.6

Bond to hydrogen, length, relaxed length, force on H away from its neighbour:
C1–H9 0.869 1.089 329.0
C1–H10 1.187 1.089 -62.7
C1–H11 1.397 1.099 -76.2
C3–H12 0.832 1.099 436.0
C3–H13 1.096 1.086 -11.9
C3–H14 1.033 1.088 43.8
C4–H15 1.293 1.091 -76.0
C5–H16 0.990 1.087 102.5
C5–H17 1.224 1.087 -72.9
N8–H18 1.198 1.008 -109.4

O=[N+]([O-])c1ccc(NC(=S)NS)cc1:

Energy above the relaxed shape: 84.5 kcal/mol

atom  x (Å)   y (Å)   z (Å)   Fx (kcal/mol/Å)  Fy (kcal/mol/Å)  Fz (kcal/mol/Å)
O1    2.135   4.193   -0.021  -69.2            229.2            109.0
N2    2.438   3.219   -0.401  140.3            -292.9           -227.9
O3    3.508   2.933   -1.210  -52.6            39.6             67.3
C4    1.555   1.968   -0.513  -82.0            192.1            157.8
C5    0.427   2.186   0.414   18.4             -22.0            -30.2
C6    -0.371  1.085   0.637   -53.5            105.1            61.1
C7    0.034   -0.086  0.132   -111.1           -108.3           23.9
N8    -1.003  -1.131  0.418   16.1             62.3             -8.9
C9    -1.009  -2.392  0.105   -19.1            -75.8            22.3
S10   0.165   -3.409  -0.484  5.3              3.5              -7.1
N11   -2.168  -3.085  0.530   -36.4            44.3             10.5
S12   -3.699  -2.396  1.208   47.5             -10.2            -18.9
C13   1.109   -0.332  -0.589  60.5             -45.8            -67.4
C14   1.910   0.812   -0.852  79.6             -169.8           -100.8
H15   0.287   3.133   0.926   -2.0             -2.8             -9.6
H16   -1.376  1.255   1.286   59.7             -19.1            -36.0
H17   -1.918  -0.806  0.760   18.7             3.1              -0.8
H18   -2.171  -4.079  0.512   7.2              -11.0            -7.8
H19   -4.242  -2.009  0.042   -1.0             -2.3             -0.3
H20   1.295   -1.415  -1.108  -8.6             68.3             38.0
H21   2.779   0.621   -1.541  -17.6            12.3             25.6

Bond to hydrogen, length, relaxed length, force on H away from its neighbour:
C5–H15 1.086 1.077 -6.7
C6–H16 1.208 1.082 -71.7
N8–H17 1.029 1.012 -15.9
N11–H18 0.994 1.008 11.1
S12–H19 1.343 1.346 0.0
C13–H20 1.215 1.076 -78.4
C14–H21 1.125 1.078 -31.4

COC(=O)CC(=O)/C=C(/O)C(C)C:

Energy above the relaxed shape: 39.2 kcal/mol

atom  x (Å)   y (Å)   z (Å)   Fx (kcal/mol/Å)  Fy (kcal/mol/Å)  Fz (kcal/mol/Å)
C1    -3.698  -1.472  -1.936  0.7              -22.8            47.5
O2    -2.948  -1.727  -0.688  9.2              -55.3            -42.8
C3    -2.766  -0.767  0.139   -70.0            92.0             44.0
O4    -3.393  0.314   0.010   43.7             -42.3            7.6
C5    -1.924  -1.099  1.402   -1.3             -90.8            -75.0
C6    -0.507  -0.815  1.025   99.3             6.0              49.4
O7    0.440   -1.621  1.317   -67.4            36.9             -26.4
C8    -0.231  0.595   0.621   -15.4            -9.9             -15.6
C9    0.939   1.129   0.185   -8.4             -45.7            16.0
O10   1.008   2.371   -0.261  101.2            -29.0            -18.7
C11   2.234   0.361   0.142   22.9             87.8             -20.4
C12   2.898   0.654   -1.209  55.3             41.4             28.4
C13   3.160   0.883   1.284   -51.1            -49.8            52.0
H14   -4.709  -1.278  -1.691  -20.6            14.4             10.1
H15   -3.730  -2.394  -2.481  17.0             -7.5             -6.1
H16   -3.254  -0.652  -2.398  14.5             26.1             -24.6
H17   -2.239  -0.584  2.267   -9.5             13.8             15.7
H18   -1.947  -2.276  1.485   -4.2             54.6             7.8
H19   -1.109  1.227   0.484   -0.5             -3.2             5.4
H20   0.253   2.828   -0.141  -93.0            49.2             15.0
H21   2.010   -0.638  0.229   -7.0             -48.6            10.1
H22   3.202   1.750   -1.359  -17.7            -33.7            9.2
H23   2.381   0.339   -2.041  -37.2            -13.2            -39.8
H24   3.847   0.128   -1.275  4.4              -5.0             5.5
H25   2.534   0.626   2.304   42.8             12.9             -50.9
H26   4.123   0.320   1.289   -16.3            16.2             1.5
H27   3.250   1.956   1.265   8.5              5.5              -5.1

Bond to hydrogen, length, relaxed length, force on H away from its neighbour:
C1–H14 1.058 1.086 24.7
C1–H15 1.072 1.083 9.0
C1–H16 1.041 1.087 37.7
C5–H17 1.055 1.090 22.4
C5–H18 1.180 1.085 -53.8
C8–H19 1.090 1.085 -2.1
O10–H20 0.891 0.961 106.1
C11–H21 1.027 1.086 49.6
C12–H22 1.147 1.087 -38.1
C12–H23 1.029 1.090 54.9
C12–H24 1.087 1.089 5.9
C13–H25 1.224 1.088 -67.0
C13–H26 1.116 1.089 -22.2
C13–H27 1.077 1.089 6.3

C=C[C@@H](OC(C)=N)[C@H]1CO1:

Energy above the relaxed shape: 155.8 kcal/mol

atom  x (Å)   y (Å)   z (Å)   Fx (kcal/mol/Å)  Fy (kcal/mol/Å)  Fz (kcal/mol/Å)
C1    -1.768  -1.839  -0.215  19.1             -68.5            107.9
C2    -0.639  -1.741  0.613   -93.0            52.1             -195.1
C3    0.382   -0.821  0.260   -12.7            120.6            56.9
O4    -0.033  0.168   -0.712  -64.6            -24.5            27.7
C5    0.845   0.886   -1.351  -42.4            20.9             -19.4
C6    0.004   1.730   -2.309  244.0            -231.8           -223.5
N7    2.084   0.875   -1.137  -128.7           -156.1           222.0
C8    0.678   0.014   1.535   21.1             -36.6            -16.7
C9    -0.143  0.331   2.616   -116.5           -228.1           -118.3
O10   0.938   -0.705  2.744   -40.4            5.0              6.7
H11   -2.420  -2.715  0.219   14.5             46.4             -33.2
H12   -2.112  -1.184  -0.973  3.7              6.0              -13.8
H13   -0.524  -2.343  1.349   20.2             -88.1            107.0
H14   1.300   -0.922  -0.145  77.7             -60.4            -14.1
H15   -0.625  2.263   -2.043  -239.9           200.9            128.4
H16   0.670   2.289   -3.002  -3.4             -0.3             17.1
H17   -0.604  1.060   -3.285  40.4             29.4             75.1
H18   2.437   1.269   -1.787  151.2            161.3            -234.1
H19   1.439   0.644   1.520   78.3             65.0             -37.7
H20   -1.253  -0.257  2.352   65.2             42.8             36.4
H21   -0.150  0.991   3.272   6.2              144.1            120.7

Bond to hydrogen, length, relaxed length, force on H away from its neighbour:
C1–H11 1.175 1.080 -54.9
C1–H12 1.059 1.080 12.4
C2–H13 0.958 1.083 140.0
C3–H14 1.008 1.092 82.4
C6–H15 0.866 1.088 337.2
C6–H16 1.112 1.085 -12.8
C6–H17 1.331 1.088 -88.3
N7–H18 0.838 1.013 321.1
C8–H19 0.988 1.082 102.3
C9–H20 1.284 1.083 -83.5
C9–H21 0.931 1.081 187.2